Proton affinities (calculated, isolated molecules, 298.15 K, from a machine-learned potential, ±0.5 kcal/mol)

NC(=O)COC[N+](=O)[O-]:

{"ion_formed": "NC(=[OH+])COC[N+](=O)[O-]", "atom": "O", "proton_affinity_kcal_per_mol": 208.6}

NCCOCC(=O)O:

{"ion_formed": "[NH3+]CCOCC(=O)O", "atom": "N", "proton_affinity_kcal_per_mol": 229.0}